## Calculated tautomers (gas phase, 298.15 K, from a machine-learned potential, ±3 kJ/mol)

| tautomer A | tautomer B | ΔH (A to B) (kJ/mol) | ΔG (A to B) (kJ/mol) | B at equilibrium (%) |
| --- | --- | --- | --- | --- |
| CN(C)C(=O)C(=O)CCl | CN(C)C(=O)C(O)=CCl | 25 | 29 | <1 |
| O=C(C[N+](=O)[O-])N=Cc1ccc([N+](=O)[O-])cc1 | O=[N+]([O-])C=C(O)N=Cc1ccc([N+](=O)[O-])cc1 | 6 | 12 | <1 |
| O=C(C[N+](=O)[O-])N=Cc1ccc([N+](=O)[O-])cc1 | O=C(C=[N+]([O-])O)N=Cc1ccc([N+](=O)[O-])cc1 | 42 | 43 | <1 |
| O=C(C[N+](=O)[O-])N=Cc1ccc([N+](=O)[O-])cc1 | O=[N+]([O-])c1ccc(C=NC(O)=C=[N+]([O-])O)cc1 | 205 | 205 | <1 |